Binding of pairs of molecules (calculated, gas phase, best geometry found, against the relaxed molecules far apart, from a machine-learned potential, ±0.4 kJ/mol):

pair: binding energy (kJ/mol)
methanethiol (CS) with pyridine (c1ccncc1): 18
N#C[C@@H](Cl)C[SiH3] with methane (C): 7
CO[C@@H]1C=CC1 with ethylene (C=C): 11
hydroxide ([OH-]) with thiophene (c1ccsc1): 76
furan (c1ccoc1) with dimethyl ether (COC): 14
C=C=CCBr with bromomethane (CBr): 15
C=C(C)C(C)=N with formamide (NC=O): 37
ethylene (C=C) with furan (c1ccoc1): 9
N=C(O)CC=O with dimethyl sulfide (CSC): 28
CC#C[C@@H](O)S with furan (c1ccoc1): 22
C/C=C/CC with acetic acid (CC(=O)O): 23
C=C(C)[C@@H]1CS1 with chlorobenzene (Clc1ccccc1): 20